# Isomers of C16H22O4S (calculated, gas phase, 298.15 K, ±4 kJ/mol)

| isomer | enthalpy above the lowest of these (kJ/mol) |
| --- | --- |
| CC(C)(C)COC(=O)[C@H]1CCc2ccc(S(C)(=O)=O)cc21 | 0 |
| COC(=O)[C@]12C[C@@H](C#C[C@H]3CO3)CCCO[C@H]1[C@H](SC)C2 | 425 |
| CS[C@H]1CC[C@@H]([C@H](CCOc2ccc(O)cc2)C(=O)O)C1 | 34 |